Computed conformers (isolated molecules, atoms numbered as in the SMILES, hydrogens last, ±0.004 eV)

**CP(C)[C@]1(C#Cc2ccsn2)CO[C@]2(S)C[C@H](F)S[C@@H]12**

conformer,shape,relative energy (eV)
1,C1-P2-C4-C5 -53°; O13-C14-S15-H31 -57°,0.000
2,C1-P2-C4-C5 -52°; O13-C14-S15-H31 -58°,0.003
3,C1-P2-C4-C5 -53°; O13-C14-S15-H31 -57°,0.008
4,C1-P2-C4-C5 -53°; O13-C14-S15-H31 143°,0.041
5,C1-P2-C4-C5 -53°; O13-C14-S15-H31 144°,0.045

**CP(C)[C@]1(C#Cc2ccsn2)CO[C@]2(S)C[C@@H](F)S[C@@H]12**

conformer,shape,relative energy (eV)
1,C1-P2-C4-C5 -52°; O13-C14-S15-H31 164°,0.000
2,C1-P2-C4-C5 -52°; O13-C14-S15-H31 165°,0.001
3,C1-P2-C4-C5 50°; O13-C14-S15-H31 160°,0.003
4,C1-P2-C4-C5 50°; O13-C14-S15-H31 -69°,0.010
5,C1-P2-C4-C5 50°; O13-C14-S15-H31 70°,0.026

**O/N=C(/CC(F)F)c1ccc(Cl)cc1**

conformer,shape,relative energy (eV)
1,H15-O1-N2-C3 178°; N2-C3-C4-C5 -120°; C3-C4-C5-F6 63°; N2-C3-C8-C9 -131°,0.000
2,H15-O1-N2-C3 177°; N2-C3-C4-C5 68°; C3-C4-C5-F6 -178°; N2-C3-C8-C9 -139°,0.005
3,H15-O1-N2-C3 -175°; N2-C3-C4-C5 99°; C3-C4-C5-F6 -179°; N2-C3-C8-C9 134°,0.017
4,H15-O1-N2-C3 177°; N2-C3-C4-C5 -111°; C3-C4-C5-F6 53°; N2-C3-C8-C9 -130°,0.053

**CSc1ccccc1N[C@H]1CCC[C@H]1[Si](C)(C)C**

conformer,shape,relative energy (eV)
1,C1-S2-C3-C4 99°; C7-C8-N9-C10 22°; C8-N9-C10-C11 63°; C13-C14-Si15-C16 37°,0.000
2,C1-S2-C3-C4 -108°; C7-C8-N9-C10 -13°; C8-N9-C10-C11 85°; C13-C14-Si15-C16 159°,0.029
3,C1-S2-C3-C4 -107°; C7-C8-N9-C10 -16°; C8-N9-C10-C11 172°; C13-C14-Si15-C16 -45°,0.056

**C#CC[C@H](CN)CCc1ccccc1**

conformer,shape,relative energy (eV)
1,C2-C3-C4-C5 66°; C3-C4-C5-N6 64°; C4-C5-N6-H21 72°; C3-C4-C7-C8 -170°; C4-C7-C8-C9 55°,0.000
2,C2-C3-C4-C5 -171°; C3-C4-C5-N6 63°; C4-C5-N6-H21 -174°; C3-C4-C7-C8 -172°; C4-C7-C8-C9 53°,0.002
3,C2-C3-C4-C5 -65°; C3-C4-C5-N6 -64°; C4-C5-N6-H21 -78°; C3-C4-C7-C8 -69°; C4-C7-C8-C9 -60°,0.009
4,C2-C3-C4-C5 -52°; C3-C4-C5-N6 -55°; C4-C5-N6-H21 82°; C3-C4-C7-C8 -62°; C4-C7-C8-C9 -60°,0.010
5,C2-C3-C4-C5 56°; C3-C4-C5-N6 51°; C4-C5-N6-H21 164°; C3-C4-C7-C8 -175°; C4-C7-C8-C9 175°,0.012

**COC/C(=C/CO)C1CC1**

conformer,shape,relative energy (eV)
1,C1-O2-C3-C4 -68°; O2-C3-C4-C5 120°; C4-C5-C6-O7 -121°; C5-C6-O7-H19 55°; C3-C4-C8-C9 -61°,0.000
2,C1-O2-C3-C4 69°; O2-C3-C4-C5 -123°; C4-C5-C6-O7 -134°; C5-C6-O7-H19 61°; C3-C4-C8-C9 64°,0.005
3,C1-O2-C3-C4 175°; O2-C3-C4-C5 121°; C4-C5-C6-O7 132°; C5-C6-O7-H19 -59°; C3-C4-C8-C9 -135°,0.006
4,C1-O2-C3-C4 -175°; O2-C3-C4-C5 -122°; C4-C5-C6-O7 123°; C5-C6-O7-H19 -56°; C3-C4-C8-C9 129°,0.009
5,C1-O2-C3-C4 74°; O2-C3-C4-C5 -105°; C4-C5-C6-O7 -120°; C5-C6-O7-H19 59°; C3-C4-C8-C9 -46°,0.021